# Calculated heats of reaction (isolated molecules, 298.15 K, ±0.7 kcal/mol)

| reaction | reaction enthalpy (kcal/mol) | Gibbs energy of reaction (kcal/mol) | log10 K |
| --- | --- | --- | --- |
| CC(=O)OCC(=O)C(=O)CN + CN (methylamine) ⇌ CN=C(COC(C)=O)C(=O)CN + O (water) | -3.7 | -1.9 | 1.4 |
| CC(=O)OCC(=O)C(=O)CN + ClCl (chlorine) ⇌ CC(=O)OC(Cl)C(=O)C(=O)CN + Cl (hydrogen chloride) | -25.3 | -24.6 | 18.0 |
| CC(=O)OCC(=O)C(=O)CN + CN (methylamine) ⇌ CN=C(CN)C(=O)COC(C)=O + O (water) | -4.1 | -2.5 | 1.9 |
| CC(=O)OCC(=O)C(=O)CN + CO (methanol) ⇌ COC(O)(CN)C(=O)COC(C)=O | -13.2 | 1.2 | -0.9 |